**Computed bond dissociation enthalpies (gas phase, 298.15 K, some bonds left out, from a machine-learned potential, ±0.5 kcal/mol)**

NC(=O)c1cncc2cncnc12

bond: radicals formed; bond dissociation enthalpy (kcal/mol)
- N-H: [NH]C(=O)c1cncc2cncnc12 + hydrogen atom ([H]); 115.9
- C-H: NC(=O)c1[c]ncc2cncnc12 + hydrogen atom ([H]); 111.3
- C-H: NC(=O)c1cncc2cn[c]nc12 + hydrogen atom ([H]); 109.1
- C-H: NC(=O)c1cn[c]c2cncnc12 + hydrogen atom ([H]); 106.6
- C-H: NC(=O)c1cncc2[c]ncnc12 + hydrogen atom ([H]); 106.3
- C-C: N[C]=O + [c]1cncc2cncnc12; 105.3

Cc1ccc(CC(C)OC(=O)CP(C)C)cc1

- C-H: Cc1[c]cc(CC(C)OC(=O)CP(C)C)cc1 + hydrogen atom ([H]); 112.6
- C-H: Cc1c[c]c(CC(C)OC(=O)CP(C)C)cc1 + hydrogen atom ([H]); 112.4
- C-C: Cc1cc[c]cc1 + [CH2]C(C)OC(=O)CP(C)C; 104.9
- C-C: methyl radical ([CH3]) + CC(Cc1cc[c]cc1)OC(=O)CP(C)C; 103.4
- C-H: [CH2]C(Cc1ccc(C)cc1)OC(=O)CP(C)C + hydrogen atom ([H]); 103.1
- C-O: Cc1ccc(CC(C)[O])cc1 + CP(C)C[C]=O; 101.9
- C-H: C[C](Cc1ccc(C)cc1)OC(=O)CP(C)C + hydrogen atom ([H]); 99.6
- C-H: [CH2]P(C)CC(=O)OC(C)Cc1ccc(C)cc1 + hydrogen atom ([H]); 97.5
- C-H: Cc1ccc(CC(C)OC(=O)[CH]P(C)C)cc1 + hydrogen atom ([H]); 92.0
- C-O: C[CH]Cc1ccc(C)cc1 + CP(C)CC([O])=O; 91.7
- C-C: Cc1ccc(C[CH]OC(=O)CP(C)C)cc1 + methyl radical ([CH3]); 90.5
- C-C: Cc1ccc(CC(C)O[C]=O)cc1 + [CH2]P(C)C; 89.8
- C-H: [CH2]c1ccc(CC(C)OC(=O)CP(C)C)cc1 + hydrogen atom ([H]); 89.6
- C-H: Cc1ccc([CH]C(C)OC(=O)CP(C)C)cc1 + hydrogen atom ([H]); 88.7
- C-C: [CH2]c1ccc(C)cc1 + C[CH]OC(=O)CP(C)C; 77.9
- C-P: C[P]CC(=O)OC(C)Cc1ccc(C)cc1 + methyl radical ([CH3]); 73.5
- C-P: [CH2]C(=O)OC(C)Cc1ccc(C)cc1 + C[P]C; 71.3

NC(=O)CNC(=O)CC(N)=O

- N-H: [NH]C(=O)CC(=O)NCC(N)=O + hydrogen atom ([H]); 114.7
- N-H: [NH]C(=O)CNC(=O)CC(N)=O + hydrogen atom ([H]); 113.8
- N-H: NC(=O)C[N]C(=O)CC(N)=O + hydrogen atom ([H]); 110.5
- C-N: NC(=O)CNC(=O)C[C]=O + amino radical ([NH2]); 101.8
- C-N: amino radical ([NH2]) + NC(=O)CC(=O)NC[C]=O; 101.4
- C-N: [NH]CC(N)=O + NC(=O)C[C]=O; 98.8
- C-N: [CH2]C(N)=O + [NH]C(=O)CC(N)=O; 96.4
- C-H: NC(=O)[CH]C(=O)NCC(N)=O + hydrogen atom ([H]); 92.9
- C-C: NC(=O)CN[C]=O + [CH2]C(N)=O; 87.7
- C-H: NC(=O)[CH]NC(=O)CC(N)=O + hydrogen atom ([H]); 85.8
- C-C: [CH2]C(=O)NCC(N)=O + N[C]=O; 85.6
- C-C: N[C]=O + [CH2]NC(=O)CC(N)=O; 81.9

isopropylbenzene (CC(C)c1ccccc1)

- C-H: CC(C)c1cc[c]cc1 + hydrogen atom ([H]); 112.9
- C-H: CC(C)c1c[c]ccc1 + hydrogen atom ([H]); 112.3
- C-H: CC(C)c1[c]cccc1 + hydrogen atom ([H]); 111.9
- C-H: [CH2]C(C)c1ccccc1 + hydrogen atom ([H]); 101.5
- C-C: isopropyl radical (C[CH]C) + phenyl radical ([c]1ccccc1); 100.5
- C-H: C[C](C)c1ccccc1 + hydrogen atom ([H]); 86.8
- C-C: methyl radical ([CH3]) + C[CH]c1ccccc1; 76.5

CN(C)C(NC(=O)c1ccccc1)S(C)(=O)=O

- C-H: CN(C)C(NC(=O)c1cc[c]cc1)S(C)(=O)=O + hydrogen atom ([H]); 112.9
- C-H: CN(C)C(NC(=O)c1c[c]ccc1)S(C)(=O)=O + hydrogen atom ([H]); 112.8
- C-H: CN(C)C(NC(=O)c1[c]cccc1)S(C)(=O)=O + hydrogen atom ([H]); 111.0
- N-H: CN(C)C([N]C(=O)c1ccccc1)S(C)(=O)=O + hydrogen atom ([H]); 106.9
- C-H: [CH2]S(=O)(=O)C(NC(=O)c1ccccc1)N(C)C + hydrogen atom ([H]); 104.6
- C-C: CN(C)C(N[C]=O)S(C)(=O)=O + phenyl radical ([c]1ccccc1); 102.5
- C-N: CN(C)C([NH])S(C)(=O)=O + O=[C]c1ccccc1; 96.0
- C-H: [CH2]N(C)C(NC(=O)c1ccccc1)S(C)(=O)=O + hydrogen atom ([H]); 93.7
- C-H: CN(C)[C](NC(=O)c1ccccc1)S(C)(=O)=O + hydrogen atom ([H]); 89.4
- C-N: CN(C)[CH]S(C)(=O)=O + [NH]C(=O)c1ccccc1; 86.6
- C-N: methyl radical ([CH3]) + C[N]C(NC(=O)c1ccccc1)S(C)(=O)=O; 79.1
- C-N: C[N]C + CS(=O)(=O)[CH]NC(=O)c1ccccc1; 73.0
- C-S: CN(C)[CH]NC(=O)c1ccccc1 + C[S](=O)=O; 63.3

CC(=O)c1cc(C)n[nH]1

- C-H: CC(=O)c1[c]c(C)n[nH]1 + hydrogen atom ([H]); 120.0
- C-C: CC(=O)c1c[c]n[nH]1 + methyl radical ([CH3]); 110.0
- N-H: CC(=O)C1=CC(C)=N[N]1 + hydrogen atom ([H]); 107.2
- C-C: acetyl radical (C[C]=O) + Cc1c[c][nH]n1; 106.7
- C-H: [CH2]C(=O)c1cc(C)n[nH]1 + hydrogen atom ([H]); 96.2
- C-H: [CH2]c1cc(C(C)=O)[nH]n1 + hydrogen atom ([H]); 92.2
- C-C: methyl radical ([CH3]) + Cc1cc([C]=O)[nH]n1; 88.0